Isomers, calculated (isolated molecules, 298.15 K)

C13H12O (±0.2 kcal/mol):

| isomer | ΔH relative to the lowest isomer listed (kcal/mol) |
| --- | --- |
| C#C/C=C\C(=O)CCc1ccccc1 | 1.5 |
| C#C/C=C/C(=O)CCc1ccccc1 | 0.0 |

C11H16 (±0.5 kcal/mol):

| isomer | ΔH relative to the lowest isomer listed (kcal/mol) |
| --- | --- |
| C(=CCC1CCC1)=CC1CC1 | 83.1 |
| C(#CC1CCC1)CC1CCC1 | 79.9 |
| C=CCC=C=CCC1CCC1 | 78.0 |
| CC#CCC=C=CC(C)(C)C | 76.3 |
| C=C(C)C=C=CCC1CCC1 | 69.8 |
| CCC[C@@H](C)c1ccccc1 | 2.3 |
| CC[C@@H](C)Cc1ccccc1 | 2.3 |
| CC[C@@H](C)c1ccc(C)cc1 | 0.0 |

C12H12F2N2 (±0.3 kcal/mol):

| isomer | ΔH relative to the lowest isomer listed (kcal/mol) |
| --- | --- |
| CN(/C=C\c1ccc(C#N)cc1)CC(F)F | 4.4 |
| CN(/C=C/c1ccc(C#N)cc1)CC(F)F | 0.0 |

C5H10ClNSi (±0.4 kcal/mol):

| isomer | ΔH relative to the lowest isomer listed (kcal/mol) |
| --- | --- |
| C=C[C@@H]([SiH3])N/C=C\Cl | 30.4 |
| C=C[C@@H](Cl)N/C=C/[SiH3] | 23.0 |
| N#CC[C@@H](Cl)CC[SiH3] | 0.0 |

C18H32N2O (±0.3 kcal/mol):

| isomer | ΔH relative to the lowest isomer listed (kcal/mol) |
| --- | --- |
| CN(C)[C@@H]1CC[C@@H]2C[C@@H]3CN(C=O)CC[C@H]3CCC[C@H]2C1 | 3.7 |
| CN(C)[C@@H]1CC[C@@H]2C[C@H]3CN(C=O)CC[C@@H]3CCC[C@H]2C1 | 2.3 |
| CN(C)[C@@H]1CC[C@@H]2C[C@@H]3CN(C=O)CC[C@@H]3CCC[C@@H]2C1 | 0.2 |
| CN(C)[C@@H]1CC[C@@H]2C[C@@H]3CN(C=O)CC[C@H]3CCC[C@@H]2C1 | 0.0 |

C14H20O (±0.2 kcal/mol):

| isomer | ΔH relative to the lowest isomer listed (kcal/mol) |
| --- | --- |
| CC(C)(C)C/C=C\c1cccc(CO)c1 | 2.3 |
| CC(C)(C)C/C=C/c1cccc(CO)c1 | 0.0 |

C5H10Si (±0.3 kcal/mol):

| isomer | ΔH relative to the lowest isomer listed (kcal/mol) |
| --- | --- |
| CCC1=C[C@@H]1[SiH3] | 46.7 |
| C=C([SiH3])C1CC1 | 24.4 |
| C=C[C@@H]1C[C@@H]1[SiH3] | 23.3 |
| C[C@@H]1C=C([SiH3])C1 | 22.9 |
| [SiH3][C@@H]1C=CCC1 | 2.4 |
| [SiH3]C1=CCCC1 | 0.0 |

C9H9N7O2 (±0.3 kcal/mol):

| isomer | ΔH relative to the lowest isomer listed (kcal/mol) |
| --- | --- |
| O=C(Nc1ccn[nH]1)N(/C=N\O)c1cnccn1 | 0.3 |
| O=C(Nc1ccn[nH]1)N(/C=N/O)c1cnccn1 | 0.0 |